Computed electron affinities of radicals (gas phase, 298.15 K, machine-learned potential, ±0.5 kcal/mol)

{"radical": "[CH2]C(=O)OCC(CF)C(=O)O", "anion": "[CH2-]C(=O)OCC(CF)C(=O)O", "electron_affinity_kcal_per_mol": 63.7}
{"radical": "CC(=O)OC[C](CF)C(=O)O", "anion": "CC(=O)OC[C-](CF)C(=O)O", "electron_affinity_kcal_per_mol": 60.9}
{"radical": "CC(=O)OCC(CF)C([O])=O", "anion": "CC(=O)OCC(CF)C(=O)[O-]", "electron_affinity_kcal_per_mol": 91.3}